Calculated positions (Å), displacements from the relaxed shape (Å), forces (eV/Å, ±0.009) and work on the way back, half of force times distance (eV), distorted molecules. Atoms in the order of the SMILES, hydrogens last

C=C(C)[C@H](CCl)c1ccccc1

atom,x (Å),y (Å),z (Å),dx (Å),dy (Å),dz (Å),Fx (eV/Å),Fy (eV/Å),Fz (eV/Å),work (eV)
C1,-2.465,0.555,-1.333,0.000,0.000,0.000,-0.039,0.219,0.150,0.000
C2,-1.642,-0.339,-0.780,0.000,0.000,0.000,-0.381,-0.551,-1.285,0.000
C3,-1.329,-1.620,-1.600,-0.057,-0.009,-0.117,4.496,0.261,8.713,0.639
C4,-0.996,-0.160,0.578,0.000,0.000,0.000,0.096,-0.346,-0.217,0.000
C5,-1.595,0.998,1.361,0.000,0.000,0.000,-0.034,0.031,-0.020,0.000
Cl6,-0.966,1.032,3.033,0.000,0.000,0.000,-0.006,-0.017,-0.033,0.000
C7,0.506,-0.015,0.439,0.000,0.000,0.000,0.022,-0.025,-0.009,0.000
C8,1.372,-0.871,1.115,0.000,0.000,0.000,-0.010,0.019,-0.012,0.000
C9,2.750,-0.728,0.993,0.000,0.000,0.000,0.009,0.005,-0.005,0.000
C10,3.277,0.278,0.192,0.000,0.000,0.000,0.001,0.007,0.002,0.000
C11,2.418,1.139,-0.485,0.000,0.000,0.000,0.020,-0.007,-0.004,0.000
C12,1.043,0.989,-0.366,0.000,0.000,0.000,0.019,-0.005,0.011,0.000
H13,-2.888,0.378,-2.312,0.000,0.000,0.000,-0.009,0.024,0.016,0.000
H14,-2.742,1.477,-0.842,0.000,0.000,0.000,-0.029,0.029,-0.018,0.000
H15,-0.191,-1.676,-1.618,0.000,0.000,0.000,-1.307,-0.009,-0.557,0.000
H16,-1.573,-2.477,-0.889,0.000,0.000,0.000,-0.045,0.708,-1.210,0.000
H17,-1.750,-1.677,-2.458,0.000,0.000,0.000,-2.759,-0.309,-5.540,0.000
H18,-1.186,-1.072,1.152,0.000,0.000,0.000,0.008,-0.015,0.020,0.000
H19,-1.343,1.957,0.917,0.000,0.000,0.000,-0.003,-0.014,0.003,0.000
H20,-2.674,0.903,1.439,0.000,0.000,0.000,-0.006,0.003,-0.007,0.000
H21,0.963,-1.648,1.747,0.000,0.000,0.000,-0.005,-0.018,0.017,0.000
H22,3.410,-1.400,1.524,0.000,0.000,0.000,-0.003,0.002,0.000,0.000
H23,4.347,0.392,0.096,0.000,0.000,0.000,-0.008,-0.001,0.002,0.000
H24,2.822,1.923,-1.111,0.000,0.000,0.000,-0.007,-0.003,0.000,0.000
H25,0.379,1.649,-0.909,0.000,0.000,0.000,-0.019,0.010,-0.016,0.000

Sum of the work: 0.639 eV. Energy above the relaxed shape: 0.581 eV

CC(=O)C[C@H]1CC[C@H](Oc2ccccc2)C1

atom,x (Å),y (Å),z (Å),dx (Å),dy (Å),dz (Å),Fx (eV/Å),Fy (eV/Å),Fz (eV/Å),work (eV)
C1,0.525,0.642,5.465,0.045,0.004,0.037,-3.059,2.268,-2.719,0.115
C2,0.319,0.134,4.010,-0.021,0.065,-0.029,-0.554,-5.292,2.021,0.195
O3,-0.029,-1.093,3.876,0.046,-0.040,0.028,0.769,3.947,0.038,0.061
C4,0.710,0.957,2.882,-0.045,-0.022,-0.019,1.828,2.939,-0.489,0.069
C5,0.363,0.534,1.491,0.026,0.048,-0.039,-1.841,-2.039,0.583,0.084
C6,-1.171,0.508,1.250,0.003,0.001,-0.038,0.290,0.530,0.211,0.003
C7,-1.377,0.459,-0.264,-0.046,-0.020,-0.021,4.348,2.118,1.470,0.137
C8,0.121,0.863,-0.852,0.077,-0.023,-0.034,-3.726,2.247,1.004,0.186
O9,0.784,-0.186,-1.343,0.040,0.057,0.003,0.565,-3.263,-2.128,0.085
C10,0.272,-0.769,-2.540,-0.045,-0.007,-0.013,2.549,-0.553,1.015,0.062
C11,1.045,-1.924,-2.975,0.009,-0.059,0.020,-1.249,2.055,0.512,0.061
C12,0.699,-2.454,-4.209,0.008,0.006,-0.012,0.756,-1.582,1.616,0.011
C13,-0.430,-2.066,-4.860,-0.057,-0.098,0.091,-1.004,1.694,-4.165,0.244
C14,-1.056,-0.866,-4.480,0.029,0.010,0.000,-0.949,-0.938,-0.397,0.018
C15,-0.751,-0.208,-3.311,0.001,0.059,-0.040,1.898,-2.272,0.516,0.076
C16,0.814,1.403,0.374,-0.036,0.049,-0.010,2.320,-4.158,-1.195,0.138
H17,1.484,1.011,5.598,0.016,-0.070,0.034,1.806,1.091,0.079,0.022
H18,-0.264,1.487,5.616,-0.013,0.050,0.053,1.522,-1.299,-0.017,0.043
H19,0.376,-0.105,6.155,0.066,0.032,-0.012,-0.634,-1.789,1.246,0.057
H20,1.850,1.099,2.957,0.005,0.023,-0.004,-1.311,-0.362,0.058,0.008
H21,0.365,2.012,3.057,0.007,0.031,-0.033,0.062,-0.704,-0.042,0.010
H22,0.669,-0.525,1.411,-0.032,0.008,0.018,0.332,0.511,-0.419,0.007
H23,-1.652,-0.293,1.771,0.034,0.024,-0.010,-0.227,-0.528,0.283,0.012
H24,-1.527,1.433,1.704,0.054,-0.007,0.016,-0.400,0.199,-0.252,0.014
H25,-1.557,-0.455,-0.621,0.023,0.064,-0.021,-0.708,-3.781,-1.079,0.118
H26,-2.103,1.069,-0.642,0.016,-0.081,-0.059,-1.880,1.918,-0.745,0.071
H27,0.023,1.612,-1.640,0.047,-0.037,-0.045,-0.073,0.361,0.055,0.010
H28,1.863,-2.322,-2.360,0.005,-0.088,0.040,-0.478,0.405,-0.355,0.026
H29,1.232,-3.337,-4.505,-0.024,-0.025,0.043,0.223,-0.161,-0.418,0.010
H30,-0.642,-2.407,-5.982,0.000,0.026,-0.094,0.326,0.295,2.812,0.128
H31,-1.907,-0.501,-5.037,0.010,-0.016,0.014,0.069,-0.034,-0.243,0.001
H32,-1.324,0.550,-2.928,0.008,-0.024,-0.006,-1.127,1.842,0.501,0.028
H33,1.873,1.215,0.192,-0.047,-0.060,-0.011,0.260,0.702,0.123,0.028
H34,0.594,2.365,0.548,-0.015,-0.037,-0.037,-0.702,3.637,0.520,0.072

Sum of the work: 2.209 eV. Energy above the relaxed shape: 2.186 eV